Enthalpies of homolysis, computed (gas phase, 298.15 K, ±0.5 kcal/mol):

C=NC(=O)CSC:

| bond | radicals formed | enthalpy of homolysis (kcal/mol) |
| --- | --- | --- |
| C-C | C=N[C]=O + [CH2]SC | 62.8 |
| C-S | [CH2]C(=O)N=C + C[S] | 68.0 |
| C-N | C=[N] + CSC[C]=O | 74.4 |
| C-S | C=NC(=O)C[S] + [CH3] (methyl radical) | 75.4 |
| C-H | C=NC(=O)[CH]SC + [H] (hydrogen atom) | 84.3 |
| C-H | [CH2]SCC(=O)N=C + [H] (hydrogen atom) | 94.5 |
| C-H | [CH]=NC(=O)CSC + [H] (hydrogen atom) | 98.6 |

C=NC(=O)C[N+](=O)[O-]:

| bond | radicals formed | enthalpy of homolysis (kcal/mol) |
| --- | --- | --- |
| C-N | [CH2]C(=O)N=C + O=[N+][O-] | 51.3 |
| C-C | C=N[C]=O + [CH2][N+](=O)[O-] | 65.9 |
| C-N | C=[N] + O=[C]C[N+](=O)[O-] | 75.1 |
| C-H | C=NC(=O)[CH][N+](=O)[O-] + [H] (hydrogen atom) | 98.6 |
| C-H | [CH]=NC(=O)C[N+](=O)[O-] + [H] (hydrogen atom) | 100.0 |

CC#CC=NC(C)=O:

| bond | radicals formed | enthalpy of homolysis (kcal/mol) |
| --- | --- | --- |
| C-C | CC#CC=N[C]=O + [CH3] (methyl radical) | 65.3 |
| C-N | CC#CC=[N] + C[C]=O (acetyl radical) | 77.6 |
| C-H | [CH2]C#CC=NC(C)=O + [H] (hydrogen atom) | 88.9 |
| C-H | CC#C[C]=NC(C)=O + [H] (hydrogen atom) | 94.3 |
| C-H | [CH2]C(=O)N=CC#CC + [H] (hydrogen atom) | 97.8 |
| C-C | [C]#CC + [CH]=NC(C)=O | 125.0 |
| C-C | [CH3] (methyl radical) + [C]#CC=NC(C)=O | 127.6 |

CC(=O)C=NC(C)=O:

| bond | radicals formed | enthalpy of homolysis (kcal/mol) |
| --- | --- | --- |
| C-C | CC(=O)C=N[C]=O + [CH3] (methyl radical) | 61.1 |
| C-N | CC(=O)C=[N] + C[C]=O (acetyl radical) | 74.9 |
| C-C | [CH3] (methyl radical) + CC(=O)N=C[C]=O | 79.9 |
| C-C | C[C]=O (acetyl radical) + [CH]=NC(C)=O | 82.6 |
| C-H | [CH2]C(=O)C=NC(C)=O + [H] (hydrogen atom) | 95.6 |
| C-H | [CH2]C(=O)N=CC(C)=O + [H] (hydrogen atom) | 97.1 |
| C-H | CC(=O)[C]=NC(C)=O + [H] (hydrogen atom) | 99.0 |